**Calculated conformers (isolated molecules, atoms numbered as in the SMILES, hydrogens last, ±0.1 kcal/mol)**

**C=C[C@H](S/C=C\CC#N)N(C)C**

{"conformer": "1", "shape": "C1-C2-C3-S4 -16°; C2-C3-S4-C5 140°; C3-S4-C5-C6 -175°; C5-C6-C7-C8 152°; C2-C3-N10-C11 64°", "delta_e_kcal_per_mol": 0.00}
{"conformer": "2", "shape": "C1-C2-C3-S4 -1°; C2-C3-S4-C5 80°; C3-S4-C5-C6 159°; C5-C6-C7-C8 -144°; C2-C3-N10-C11 67°", "delta_e_kcal_per_mol": 0.09}
{"conformer": "3", "shape": "C1-C2-C3-S4 -113°; C2-C3-S4-C5 71°; C3-S4-C5-C6 -154°; C5-C6-C7-C8 144°; C2-C3-N10-C11 61°", "delta_e_kcal_per_mol": 0.55}
{"conformer": "4", "shape": "C1-C2-C3-S4 -115°; C2-C3-S4-C5 70°; C3-S4-C5-C6 -157°; C5-C6-C7-C8 144°; C2-C3-N10-C11 60°", "delta_e_kcal_per_mol": 0.56}
{"conformer": "5", "shape": "C1-C2-C3-S4 -126°; C2-C3-S4-C5 -179°; C3-S4-C5-C6 -177°; C5-C6-C7-C8 -124°; C2-C3-N10-C11 -74°", "delta_e_kcal_per_mol": 0.75}

**C=C[C@H](S/C=C/CC(=O)O)C(=C)C**

{"conformer": "1", "shape": "C1-C2-C3-S4 -2°; C2-C3-S4-C5 -76°; C3-S4-C5-C6 -145°; C5-C6-C7-C8 -130°; C6-C7-C8-O9 -12°", "delta_e_kcal_per_mol": 0.00}
{"conformer": "2", "shape": "C1-C2-C3-S4 0°; C2-C3-S4-C5 -79°; C3-S4-C5-C6 -141°; C5-C6-C7-C8 -128°; C6-C7-C8-O9 -8°", "delta_e_kcal_per_mol": 0.01}
{"conformer": "3", "shape": "C1-C2-C3-S4 -118°; C2-C3-S4-C5 -71°; C3-S4-C5-C6 145°; C5-C6-C7-C8 -124°; C6-C7-C8-O9 -10°", "delta_e_kcal_per_mol": 0.28}
{"conformer": "4", "shape": "C1-C2-C3-S4 141°; C2-C3-S4-C5 172°; C3-S4-C5-C6 -177°; C5-C6-C7-C8 -128°; C6-C7-C8-O9 -12°", "delta_e_kcal_per_mol": 0.73}
{"conformer": "5", "shape": "C1-C2-C3-S4 -116°; C2-C3-S4-C5 180°; C3-S4-C5-C6 -92°; C5-C6-C7-C8 -112°; C6-C7-C8-O9 7°", "delta_e_kcal_per_mol": 0.83}

**C=C[C@H](S/C=C/CC(=O)O)S(C)(=O)=O**

{"conformer": "1", "shape": "C1-C2-C3-S4 -3°; C2-C3-S4-C5 157°; C3-S4-C5-C6 -135°; C5-C6-C7-C8 -131°; C6-C7-C8-O9 -13°", "delta_e_kcal_per_mol": 0.00}
{"conformer": "2", "shape": "C1-C2-C3-S4 -124°; C2-C3-S4-C5 -51°; C3-S4-C5-C6 135°; C5-C6-C7-C8 133°; C6-C7-C8-O9 12°", "delta_e_kcal_per_mol": 0.71}
{"conformer": "3", "shape": "C1-C2-C3-S4 -126°; C2-C3-S4-C5 -73°; C3-S4-C5-C6 -139°; C5-C6-C7-C8 -121°; C6-C7-C8-O9 -3°", "delta_e_kcal_per_mol": 1.05}
{"conformer": "4", "shape": "C1-C2-C3-S4 -144°; C2-C3-S4-C5 161°; C3-S4-C5-C6 -135°; C5-C6-C7-C8 128°; C6-C7-C8-O9 11°", "delta_e_kcal_per_mol": 1.16}
{"conformer": "5", "shape": "C1-C2-C3-S4 -123°; C2-C3-S4-C5 160°; C3-S4-C5-C6 -135°; C5-C6-C7-C8 125°; C6-C7-C8-O9 13°", "delta_e_kcal_per_mol": 1.74}

**C=C[C@H](S/C=C\CC(=O)O)S(C)(=O)=O**

{"conformer": "1", "shape": "C1-C2-C3-S4 -2°; C2-C3-S4-C5 158°; C3-S4-C5-C6 -147°; C5-C6-C7-C8 -87°; C6-C7-C8-O9 89°", "delta_e_kcal_per_mol": 0.00}
{"conformer": "2", "shape": "C1-C2-C3-S4 -125°; C2-C3-S4-C5 -52°; C3-S4-C5-C6 145°; C5-C6-C7-C8 -149°; C6-C7-C8-O9 -5°", "delta_e_kcal_per_mol": 0.11}
{"conformer": "3", "shape": "C1-C2-C3-S4 -125°; C2-C3-S4-C5 -51°; C3-S4-C5-C6 142°; C5-C6-C7-C8 103°; C6-C7-C8-O9 -4°", "delta_e_kcal_per_mol": 0.79}
{"conformer": "4", "shape": "C1-C2-C3-S4 102°; C2-C3-S4-C5 -54°; C3-S4-C5-C6 -127°; C5-C6-C7-C8 91°; C6-C7-C8-O9 -126°", "delta_e_kcal_per_mol": 0.94}
{"conformer": "5", "shape": "C1-C2-C3-S4 -122°; C2-C3-S4-C5 180°; C3-S4-C5-C6 161°; C5-C6-C7-C8 -84°; C6-C7-C8-O9 14°", "delta_e_kcal_per_mol": 1.21}